Geometry (calculated, isolated molecules, Å, at the energy minimum):

21
C6H13NO
H -0.7691 2.1229 1.8137
H 2.3443 -0.7961 -1.0875
C -1.2037 0.7436 0.2572
C -0.5341 0.1435 2.5825
H 1.7905 0.8591 -0.7858
H 0.6562 1.2943 1.2232
H -1.6983 -0.1936 -1.5161
C -0.3970 1.1614 1.4532
C 1.5529 -0.2012 -0.6362
H -2.2575 0.9895 0.3133
N 0.2973 -0.5727 -1.2559
H 0.6465 0.1897 -3.2102
H -1.5801 0.0829 2.8990
H -0.5403 -1.1214 -3.0869
H 1.5286 -0.4200 0.4272
H 1.1800 -1.4739 -2.9124
H -0.5396 -1.3856 1.4054
H 0.0626 0.4429 3.4425
C -0.8836 0.0163 -0.8330
C 0.4014 -0.7461 -2.6930
O -0.0571 -1.1356 2.1999

Structure: CN(C)/C=C\CCO

23
C10H10BNO
C -0.2429 1.1277 -1.8124
H -1.6500 -4.5174 1.3648
C -1.1048 -3.6304 1.6603
C 1.9282 1.9655 -0.2860
H -1.4442 -0.2797 2.0998
H -0.0285 -3.6717 1.5414
H 2.7753 2.3005 0.2946
B -1.0754 -0.4545 0.0136
H 1.2145 0.6235 1.2056
H -1.0874 0.8018 -2.4044
C 2.6265 3.4678 -2.0897
C 0.6303 2.0712 -2.3331
H -2.8078 -2.3005 1.3508
O -1.5492 -3.0273 2.8804
C -1.7660 -2.3276 1.6530
C 1.0447 1.0237 0.2155
H -1.9845 -0.7570 -0.7026
C -0.9988 -1.0540 1.4551
H 0.0222 -1.1799 1.8220
C 1.7173 2.4894 -1.5641
N 3.3583 4.2589 -2.5135
C -0.0599 0.5842 -0.5317
H 0.4821 2.4859 -3.3193

Structure: N#Cc1ccc(BC[C@H]2CO2)cc1

40
C15H19FN2O2S
H 2.3450 -2.9421 -2.2928
H 0.5703 -1.1627 1.0565
H 3.7237 -0.9443 -3.0771
H -4.9510 2.1899 0.3427
H 2.9460 -0.8904 -0.1221
H 0.1718 2.3600 3.4931
H 1.3380 -4.2932 -0.5427
H 1.7594 -3.1338 0.6955
C 0.4340 0.0297 -0.7549
C 0.0065 -1.1581 0.1224
F -1.7605 4.1000 3.3800
C -0.6619 2.0918 2.8582
H 2.4167 1.2008 -3.1188
C -3.9751 3.4488 1.7148
C -2.8085 2.5857 1.8949
C -1.7447 2.9391 2.7200
H 3.5083 -3.1943 -1.0028
O -1.9852 -1.8969 1.6784
N -2.7458 1.4134 1.2454
H -0.4244 0.3935 -1.3245
C 2.5916 0.6969 -2.1709
C 1.4586 -3.2256 -0.3520
C 0.0884 -2.5557 -0.5188
C -4.9785 3.1169 0.8975
H 4.6562 -0.1697 -1.7798
H 2.7704 1.4420 -1.3950
N -0.6211 0.9248 2.2159
C 3.6555 -0.4246 -2.1206
C -1.6784 0.6693 1.4488
C 2.7275 -1.1914 -1.1528
H -3.9875 4.3724 2.2751
C 2.5708 -2.6908 -1.2516
S -1.6898 -0.9458 0.6458
H -0.6494 -3.1962 -0.0329
H -5.8314 3.7677 0.7792
H -0.1942 -2.4955 -1.5709
C 1.5586 -0.3472 -1.6979
H 0.7622 0.8399 -0.1014
O -2.5283 -0.8608 -0.5107
H 1.1564 -0.8636 -2.5734

Structure: C=Cc1nc(S(=O)(=O)[C@H]2CCC[C@H]3CC[C@@H]3C2)ncc1F

48
C12H25BN4O4SSi
C 1.3173 -5.6981 0.2671
C 0.2526 2.1087 0.5058
H 0.5204 6.6206 1.7034
H -1.5557 2.6421 3.2119
O 0.2578 -3.4676 1.4247
C -0.9250 -1.2504 -2.8275
H -2.2605 6.7508 -0.8008
C -1.3157 -0.0056 -2.0381
O 1.6322 -6.8897 -1.8097
S -2.0756 6.1591 0.3842
B 0.5730 -3.3999 0.0967
H 3.1851 -6.1095 -0.6804
C 0.3281 -2.1314 -0.8139
H -2.2784 -0.1642 -1.5441
H 1.2756 -1.9186 -1.3257
H -1.7380 4.1200 -0.8718
C 2.2106 -6.5907 -0.5552
H 1.3948 -6.0471 -2.2053
C -1.9478 3.2167 2.3725
C -0.0863 -0.8763 -0.0387
C 1.0354 5.8158 2.1977
H -0.2447 5.0618 -0.7560
Si -0.5852 3.6275 1.1994
H -2.7033 2.6162 1.8652
H -2.4265 4.1146 2.7625
H 1.7767 -5.4679 1.2284
O 1.1143 -4.5010 -0.4879
C -0.2868 0.3100 -0.9714
H -1.6934 -1.4752 -3.5679
H 0.6216 1.4722 1.3163
H -0.1083 -2.6497 1.7625
C -1.1265 4.7305 -0.2065
H 0.6632 -0.6330 0.7187
H 1.1196 2.3799 -0.1108
H -0.3962 -3.3166 -2.4751
N 2.0632 5.9331 3.0033
H -1.0390 -1.0460 0.4779
C -0.7111 -2.4433 -1.9034
H 0.3539 -6.1781 0.4408
H 2.3582 -7.5379 -0.0395
N 1.5602 3.8160 2.8542
N 2.3624 4.6642 3.3924
H -1.4262 0.8579 -2.6947
O -0.7461 1.4671 -0.2773
H -0.0003 -1.0561 -3.3786
H -1.6635 -2.7021 -1.4279
N 0.6909 4.5190 2.0731
H 0.6727 0.5523 -1.4504

Structure: C[Si@](CS)(CO[C@@H]1CCC[C@H](B(O)OCCO)C1)n1cnnn1

22
C9H9FOS2
O 1.2367 0.6148 -1.9110
H 0.5251 -2.2085 -1.0539
C -1.5295 -0.5065 1.0257
H 0.8392 -3.5577 1.0171
H 2.7695 1.5374 -0.2620
C -0.5011 -2.3374 2.1483
S 2.6059 2.7734 0.2227
H 1.8242 3.0675 -2.0350
H -1.0217 -0.6320 -2.2855
S -0.2168 2.5718 -0.9184
H -1.8647 -1.0010 3.1048
C -1.3548 -1.2515 2.1867
C -1.0255 -0.0078 -1.3928
C 1.4336 3.2892 -1.0465
H -2.1903 0.3500 1.0387
C 0.1477 0.9457 -1.5063
H 1.3030 4.3630 -0.9412
C -0.8656 -0.8479 -0.1501
H -1.9589 0.5528 -1.3556
C 0.1811 -2.7018 1.0012
F -0.3302 -3.0670 3.2625
C -0.0066 -1.9465 -0.1495

Structure: O=C(Cc1ccc(F)cc1)SCS